## Calculated isomers (isolated molecules, 298.15 K)

### C15H13BrO (±0.7 kcal/mol)

| isomer | enthalpy above the lowest of these (kcal/mol) |
| --- | --- |
| COc1ccc(-c2cccc(/C=C/Br)c2)cc1 | 21.5 |
| O=C(CBr)c1cccc(Cc2ccccc2)c1 | 1.7 |
| O=C(CCc1ccccc1)c1cccc(Br)c1 | 1.0 |
| O=C(Cc1ccc(CBr)cc1)c1ccccc1 | 0.0 |

### C12H24 (±0.2 kcal/mol)

| isomer | enthalpy above the lowest of these (kcal/mol) |
| --- | --- |
| C[C@H]1CCCC[C@@]1(C)C(C)(C)C | 1.9 |
| C[C@H]1CCCC[C@]1(C)C(C)(C)C | 0.0 |